# Electron affinities of radicals (computed, isolated molecules, 298.15 K, from a machine-learned potential, ±2 kJ/mol)

| radical | anion | electron affinity (kJ/mol) |
| --- | --- | --- |
| Nc1ccnc(C[O])n1 | Nc1ccnc(C[O-])n1 | 186 |
| [NH]c1nccc(-c2ccccc2)n1 | [NH-]c1nccc(-c2ccccc2)n1 | 246 |
| [NH]c1ccnc(Cc2ccccc2)n1 | [NH-]c1ccnc(Cc2ccccc2)n1 | 265 |
| [NH]c1ccnc(CO)n1 | [NH-]c1ccnc(CO)n1 | 286 |
| [NH]c1ccnc(F)n1 | [NH-]c1ccnc(F)n1 | 291 |
| [NH]c1ccnc(C=O)n1 | [NH-]c1ccnc(C=O)n1 | 296 |
| [NH]c1ccnc(Br)n1 | [NH-]c1ccnc(Br)n1 | 302 |
| [NH]c1ccnc(C(F)(F)F)n1 | [NH-]c1ccnc(C(F)(F)F)n1 | 306 |
| Nc1ccnc(C([O])=O)n1 | Nc1ccnc(C(=O)[O-])n1 | 321 |
| [NH]c1ccnc(C(=O)O)n1 | [NH-]c1ccnc(C(=O)O)n1 | 327 |